Calculated positions (Å) and forces (eV/Å, ±0.009), distorted molecules. Atoms in the order of the SMILES, hydrogens last

C#CCC(=O)C1CC1:

Energy above the relaxed shape: 2.804 eV

Positions:
C1 1.918 -1.113 -2.145
C2 1.341 -0.150 -1.805
C3 0.758 0.995 -1.461
C4 -0.468 0.740 -0.280
O5 -1.551 1.145 -0.666
C6 -0.162 -0.038 0.720
C7 -1.214 -0.912 1.398
C8 -0.799 0.345 2.147
H9 2.393 -2.077 -2.544
H10 1.306 1.717 -0.973
H11 0.188 1.542 -2.399
H12 1.021 -0.479 0.619
H13 -2.109 -0.939 0.830
H14 -0.910 -1.817 1.801
H15 -1.346 1.153 2.076
H16 -0.059 0.124 2.900

Forces:
C1 2.816 -5.678 -2.114
C2 1.012 -0.828 -0.359
C3 -6.515 4.034 0.219
C4 -1.249 3.831 -9.270
O5 -0.231 0.218 1.214
C6 5.124 -5.336 6.437
C7 0.250 2.563 -0.352
C8 3.290 -5.658 -1.800
H9 -1.066 2.265 1.021
H10 1.900 1.523 0.725
H11 1.266 -1.411 2.460
H12 -3.520 1.278 0.832
H13 -0.832 0.173 -0.062
H14 0.711 -1.434 0.545
H15 -2.599 3.891 0.112
H16 -0.358 0.569 0.394

COC(=O)[C@@H](O)/C=C\C(=O)CC#N:

Energy above the relaxed shape: 3.362 eV

Positions:
C1 0.287 1.525 2.778
O2 0.127 0.567 1.664
C3 -0.802 -0.312 1.972
O4 -1.489 -0.417 2.871
C5 -1.118 -1.336 0.702
O6 -2.158 -2.182 0.978
C7 -1.279 -0.521 -0.642
C8 -0.447 -0.233 -1.398
C9 0.976 -0.457 -1.453
O10 1.548 -0.949 -0.578
C11 1.761 0.018 -2.776
C12 1.488 1.375 -3.201
N13 1.199 2.428 -3.519
H14 -0.512 1.989 3.044
H15 0.674 0.835 3.668
H16 1.191 2.129 2.457
H17 -0.146 -1.875 0.642
H18 -2.390 -1.947 1.883
H19 -2.351 -0.325 -0.707
H20 -0.822 0.440 -2.401
H21 2.840 -0.054 -2.549
H22 1.518 -0.668 -3.523

Forces:
C1 8.335 -4.873 -0.449
O2 -0.307 1.132 1.286
C3 1.292 -1.775 -8.336
O4 -3.277 -0.004 6.075
C5 3.604 1.703 -0.322
O6 -0.460 0.361 0.231
C7 -11.728 -5.463 12.731
C8 8.234 6.898 -14.402
C9 -0.710 2.233 -3.419
O10 3.005 -2.205 3.388
C11 0.652 0.425 2.405
C12 0.022 -2.076 0.633
N13 -0.461 2.205 -0.643
H14 -5.038 2.962 1.172
H15 -0.928 1.761 -1.566
H16 -1.551 -0.365 0.460
H17 -0.638 -0.005 -0.136
H18 -0.422 -0.182 0.257
H19 0.277 0.321 -0.557
H20 1.014 -1.842 2.623
H21 -0.541 -0.178 -0.033
H22 -0.374 -1.030 -1.397

C=CO[C@@H](/C=C/[C@@H]1CO1)C1CCC1:

Energy above the relaxed shape: 0.487 eV

Positions:
C1 -0.135 2.510 1.704
C2 0.607 1.433 1.947
O3 0.522 0.247 1.377
C4 -0.609 -0.028 0.552
C5 -0.406 0.536 -0.837
C6 0.785 1.009 -1.290
C7 0.922 1.528 -2.655
C8 0.289 2.793 -3.123
O9 -0.241 1.538 -3.521
C10 -0.756 -1.541 0.476
C11 0.416 -2.446 0.083
C12 -0.068 -3.452 1.189
C13 -0.913 -2.336 1.844
H14 0.039 3.458 2.301
H15 -0.992 2.545 1.027
H16 1.423 1.456 2.678
H17 -1.492 0.427 1.000
H18 -1.230 0.472 -1.484
H19 1.646 1.070 -0.648
H20 1.856 1.202 -3.228
H21 -0.298 3.315 -2.373
H22 0.753 3.352 -3.892
H23 -1.592 -1.744 -0.117
H24 1.364 -1.963 0.460
H25 0.508 -2.757 -0.914
H26 -0.735 -4.206 0.787
H27 0.638 -3.976 1.834
H28 -0.354 -1.833 2.666
H29 -1.964 -2.585 2.180

Forces:
C1 -0.535 1.871 0.856
C2 0.539 1.222 0.798
O3 -0.206 -1.521 -0.377
C4 0.815 0.000 -0.730
C5 2.189 0.248 0.760
C6 -1.846 -0.359 0.254
C7 1.076 -0.039 -1.927
C8 0.008 -0.879 1.250
O9 0.208 -0.270 0.459
C10 0.285 0.269 1.965
C11 1.061 0.774 2.952
C12 -0.372 -0.137 -0.157
C13 -0.160 0.576 -0.075
H14 -0.097 -1.489 -0.821
H15 0.485 -0.143 0.115
H16 -0.322 0.040 -0.357
H17 -0.149 -0.107 0.154
H18 -0.953 0.024 -0.863
H19 0.146 -0.040 0.133
H20 -1.292 0.513 0.924
H21 -0.012 0.109 -0.223
H22 0.330 0.560 -0.624
H23 -1.403 -0.352 -1.062
H24 -0.833 -0.525 -0.668
H25 0.130 -0.461 -1.288
H26 -0.061 -0.133 -0.277
H27 0.226 0.249 -0.216
H28 -0.473 -0.274 -0.581
H29 1.218 0.274 -0.375

OC[C@H]1CC[C@@H](CF)CC1:

Energy above the relaxed shape: 1.391 eV

Positions:
O1 2.845 -0.212 1.456
C2 1.499 -0.031 1.642
C3 1.052 0.986 0.686
C4 1.221 0.567 -0.727
C5 0.295 -0.514 -1.250
C6 -1.177 -0.214 -1.026
C7 -2.097 -1.355 -1.387
F8 -1.864 -2.420 -0.635
C9 -1.389 0.312 0.459
C10 -0.424 1.380 0.822
H11 3.183 -0.853 2.175
H12 0.884 -1.023 1.576
H13 1.282 0.314 2.686
H14 1.574 1.824 0.805
H15 2.296 0.281 -0.945
H16 1.063 1.435 -1.467
H17 0.487 -0.770 -2.317
H18 0.576 -1.509 -0.630
H19 -1.302 0.609 -1.664
H20 -3.191 -1.070 -1.293
H21 -1.835 -1.588 -2.507
H22 -2.475 0.604 0.505
H23 -1.283 -0.542 1.085
H24 -0.685 2.274 0.239
H25 -0.680 1.648 1.893

Forces:
O1 2.464 -2.140 1.696
C2 -2.308 -1.786 2.208
C3 -3.688 -1.762 -1.414
C4 1.602 0.605 -3.634
C5 0.930 -3.542 1.666
C6 0.809 0.142 2.198
C7 -0.505 2.008 -3.195
F8 0.324 -1.762 1.177
C9 -1.550 -1.164 -2.428
C10 -0.758 1.022 2.066
H11 -0.782 1.623 -1.887
H12 1.072 1.488 -0.246
H13 0.135 -0.008 -0.595
H14 2.416 3.353 0.789
H15 -1.148 0.103 0.381
H16 0.164 -0.644 1.345
H17 -0.015 0.318 0.680
H18 -0.680 1.864 -1.438
H19 -1.063 1.235 -1.082
H20 1.202 -0.279 -0.195
H21 -0.822 0.046 1.841
H22 1.054 0.120 0.253
H23 0.065 -0.705 0.702
H24 0.535 -0.104 0.014
H25 0.544 -0.035 -0.903

O=[N+]([O-])[C@H]1C=C[C@H](Cl)C=C1:

Energy above the relaxed shape: 0.368 eV

Positions:
O1 2.824 -0.209 1.793
N2 1.882 -0.609 1.128
O3 1.674 -1.765 0.808
C4 0.874 0.436 0.652
C5 0.903 0.464 -0.839
C6 -0.162 0.185 -1.585
C7 -1.479 -0.199 -1.006
Cl8 -2.746 0.929 -1.641
C9 -1.521 -0.176 0.481
C10 -0.451 0.102 1.124
H11 1.267 1.360 1.071
H12 1.843 0.731 -1.304
H13 -0.104 0.232 -2.664
H14 -1.788 -1.174 -1.379
H15 -2.473 -0.400 0.942
H16 -0.534 0.096 2.312

Forces:
O1 -0.021 0.029 -0.043
N2 -0.102 -0.046 0.098
O3 -0.006 -0.014 -0.011
C4 0.775 0.178 -1.274
C5 0.419 0.111 -0.207
C6 -0.027 -0.006 0.030
C7 -0.320 -0.114 -0.267
Cl8 -0.003 0.009 -0.029
C9 -2.075 -0.543 -2.462
C10 1.127 0.339 6.558
H11 -0.118 -0.009 0.076
H12 -0.012 0.002 -0.061
H13 0.004 0.002 0.010
H14 0.016 0.014 -0.032
H15 0.145 0.036 0.119
H16 0.198 0.011 -2.505

c1ccc(C[C@@H]2C[C@@H]2C2CCC2)cc1:

Energy above the relaxed shape: 11.090 eV

Positions:
C1 1.176 -3.387 -0.443
C2 0.992 -2.608 -1.661
C3 -0.176 -1.587 -1.498
C4 -0.908 -1.460 -0.395
C5 -1.993 -0.707 -0.331
C6 -2.036 0.427 0.737
C7 -2.530 1.818 0.448
C8 -0.736 1.441 0.856
C9 0.358 1.593 0.167
C10 1.606 0.719 0.376
C11 2.434 2.115 -0.149
C12 0.906 2.948 0.109
C13 -0.521 -2.278 0.607
C14 0.466 -3.020 0.738
H15 2.114 -4.045 -0.368
H16 1.526 -2.853 -2.568
H17 -0.306 -1.094 -2.445
H18 -1.888 0.076 -1.422
H19 -2.957 -1.041 -0.482
H20 -2.370 0.117 1.812
H21 -2.924 2.269 1.347
H22 -2.364 2.064 -0.402
H23 -0.692 1.560 2.053
H24 -0.103 1.113 -0.887
H25 1.837 -0.052 -0.078
H26 1.612 0.734 1.439
H27 3.294 2.356 0.238
H28 2.599 1.991 -1.149
H29 0.816 3.650 -0.662
H30 1.030 3.156 1.010
H31 -1.232 -2.151 1.613
H32 0.877 -3.581 1.774

Forces:
C1 2.710 1.345 -2.019
C2 -3.342 0.142 4.545
C3 5.021 -2.927 -4.296
C4 4.270 -4.060 -1.353
C5 -4.055 10.210 -2.539
C6 1.704 -0.179 1.786
C7 2.184 -4.726 10.973
C8 -11.400 -2.721 9.574
C9 1.713 -2.803 -9.848
C10 -0.759 11.506 4.217
C11 -7.050 -2.306 0.582
C12 4.774 -4.107 -6.785
C13 -8.407 4.299 6.652
C14 8.224 -7.546 1.763
H15 -1.730 0.741 -0.148
H16 -0.164 0.424 -0.047
H17 -0.649 0.711 0.132
H18 -0.539 -2.117 2.726
H19 -1.897 -1.535 -0.094
H20 0.761 0.172 -2.087
H21 -0.346 0.747 -0.919
H22 0.692 3.933 -10.356
H23 0.186 0.270 -2.545
H24 1.541 1.786 1.276
H25 1.508 -7.506 -4.209
H26 0.984 -0.848 1.081
H27 4.263 1.593 2.868
H28 0.004 -0.254 -2.865
H29 -0.965 0.987 -0.549
H30 0.580 3.334 7.735
H31 1.841 -0.230 -2.393
H32 -1.658 1.662 -2.859

C#C[C@@H](N[S@](C)=O)C(=O)O:

Energy above the relaxed shape: 0.317 eV

Positions:
C1 0.611 -1.434 -2.157
C2 0.636 -0.773 -1.088
C3 0.657 -0.011 0.119
N4 -0.459 -0.359 1.035
S5 -1.714 0.784 1.175
C6 -2.436 0.441 -0.441
O7 -1.136 2.155 1.049
C8 1.963 -0.197 0.871
O9 2.005 -0.533 2.000
O10 3.027 0.106 0.083
H11 0.544 -1.944 -3.064
H12 0.542 1.082 -0.151
H13 -0.108 -0.533 1.964
H14 -3.319 1.103 -0.506
H15 -1.729 0.671 -1.189
H16 -2.791 -0.571 -0.506
H17 3.780 -0.026 0.632

Forces:
C1 0.061 2.884 4.600
C2 -0.188 -3.167 -4.958
C3 -0.927 1.452 0.936
N4 -0.154 0.104 -0.385
S5 0.916 0.404 -0.631
C6 -1.466 0.661 1.065
O7 -0.514 -0.755 0.070
C8 -0.093 0.917 -1.994
O9 0.558 -0.500 1.583
O10 -1.492 -0.135 0.053
H11 0.009 -0.441 -0.680
H12 0.369 -0.810 0.363
H13 0.284 -0.079 0.188
H14 0.555 -0.146 -0.075
H15 0.756 0.257 -0.840
H16 0.121 -0.513 0.086
H17 1.205 -0.131 0.622

CP(C)[C@@H]1NC(=O)[C@H]1c1ccc(C(F)(F)F)cc1:

Energy above the relaxed shape: 0.687 eV

Positions:
C1 -0.529 -3.857 -0.108
P2 -0.836 -2.635 1.225
C3 -2.581 -3.055 1.615
C4 -1.143 -1.112 0.227
N5 -1.980 -1.197 -0.980
C6 -1.035 -0.703 -1.834
O7 -1.052 -0.434 -3.007
C8 0.013 -0.634 -0.704
C9 0.633 0.702 -0.419
C10 1.021 1.023 0.883
C11 1.646 2.276 1.282
C12 1.818 3.161 0.131
C13 2.500 4.462 0.426
F14 2.174 5.412 -0.456
F15 2.189 4.924 1.643
F16 3.835 4.339 0.391
C17 1.438 2.850 -1.169
C18 0.846 1.622 -1.443
H19 0.465 -3.718 -0.532
H20 -0.563 -4.852 0.332
H21 -1.272 -3.794 -0.903
H22 -3.195 -3.130 0.717
H23 -2.613 -4.012 2.135
H24 -3.001 -2.300 2.279
H25 -1.469 -0.320 0.904
H26 -2.967 -1.343 -1.110
H27 0.782 -1.396 -0.841
H28 0.863 0.311 1.682
H29 1.906 2.495 2.170
H30 1.596 3.565 -1.962
H31 0.541 1.378 -2.451

Forces:
C1 -0.020 0.024 -0.018
P2 0.002 0.004 0.010
C3 0.009 -0.003 0.034
C4 -0.006 0.011 0.008
N5 0.030 0.009 -0.008
C6 -0.023 0.019 -0.060
O7 0.008 -0.010 0.060
C8 -0.008 -0.028 0.066
C9 0.193 0.393 0.179
C10 1.002 1.548 1.654
C11 -3.111 -2.635 -10.577
C12 0.196 -0.561 2.389
C13 -0.019 0.074 -0.264
F14 0.022 0.097 -0.017
F15 -0.003 0.011 0.036
F16 0.038 0.016 0.013
C17 -0.022 -0.256 0.447
C18 -0.010 -0.018 -0.031
H19 0.005 -0.003 0.000
H20 0.002 -0.023 0.009
H21 0.009 -0.002 0.004
H22 -0.012 -0.003 -0.016
H23 0.003 0.016 -0.010
H24 0.004 -0.010 -0.011
H25 0.010 -0.008 -0.007
H26 -0.003 0.000 -0.004
H27 0.004 -0.003 0.003
H28 -0.108 -0.208 -0.075
H29 1.785 1.501 6.150
H30 0.025 0.050 0.037
H31 -0.003 -0.001 -0.002